**Calculated effects of one substituent (isolated molecules, 298.15 K, machine-learned potential, ±2 kJ/mol)**

Bond dissociation enthalpy

substituent: molecule | product | bond dissociation enthalpy (kJ/mol)
- tert-butyl: CCC1CCN(C(C)(C)C)C1 | CC[C]1CCN(C(C)(C)C)C1 + [H] | 400
- cyclopropyl: CCC1CCN(C2CC2)C1 | CC[C]1CCN(C2CC2)C1 + [H] | 402
- mercapto: CCC1CCN(S)C1 | CC[C]1CCN(S)C1 + [H] | 402
- ethynyl: C#CN1CCC(CC)C1 | C#CN1CC[C](CC)C1 + [H] | 403
- chloro: CCC1CCN(Cl)C1 | CC[C]1CCN(Cl)C1 + [H] | 403
- trifluoromethyl: CCC1CCN(C(F)(F)F)C1 | CC[C]1CCN(C(F)(F)F)C1 + [H] | 403
- fluoro: CCC1CCN(F)C1 | CC[C]1CCN(F)C1 + [H] | 403
- methylsulfonyl: CCC1CCN(S(C)(=O)=O)C1 | CC[C]1CCN(S(C)(=O)=O)C1 + [H] | 404

Deprotonation enthalpy

substituent: molecule | product | deprotonation enthalpy (kJ/mol)
- nitro: O=C(O)CNC(=O)C[N+](=O)[O-] | O=C(O)CNC(=O)[CH-][N+](=O)[O-] | 1328
- formyl: O=CCC(=O)NCC(=O)O | O=C[CH-]C(=O)NCC(=O)O | 1341
- carboxy: O=C(O)CNC(=O)CC(=O)O | O=C(O)[CH-]C(=O)NCC(=O)O | 1362
- dimethoxyphosphoryl: COP(=O)(CC(=O)NCC(=O)O)OC | COP(=O)([CH-]C(=O)NCC(=O)O)OC | 1404
- phosphonooxy: O=C(O)CNC(=O)COP(=O)(O)O | O=C(O)CNC(=O)[CH-]OP(=O)(O)O | 1416
- mercapto: O=C(O)CNC(=O)CS | O=C(O)CNC(=O)[CH-]S | 1429
- cyanomethyl: N#CCCC(=O)NCC(=O)O | N#CC[CH-]C(=O)NCC(=O)O | 1433
- acetoxy: CC(=O)OCC(=O)NCC(=O)O | CC(=O)O[CH-]C(=O)NCC(=O)O | 1508

Hydrogenation of the C=O bond with [H][H]

substituent: molecule | product | reaction enthalpy (kJ/mol)
- fluoro: O=C(CCc1ccccc1)c1cccc(F)c1 | OC(CCc1ccccc1)c1cccc(F)c1 | -57
- chloro: O=C(CCc1ccccc1)c1cccc(Cl)c1 | OC(CCc1ccccc1)c1cccc(Cl)c1 | -57
- bromo: O=C(CCc1ccccc1)c1cccc(Br)c1 | OC(CCc1ccccc1)c1cccc(Br)c1 | -56
- methylthio: CSc1cccc(C(=O)CCc2ccccc2)c1 | CSc1cccc(C(O)CCc2ccccc2)c1 | -56
- amino: Nc1cccc(C(=O)CCc2ccccc2)c1 | Nc1cccc(C(O)CCc2ccccc2)c1 | -54
- vinyl: C=Cc1cccc(C(=O)CCc2ccccc2)c1 | C=Cc1cccc(C(O)CCc2ccccc2)c1 | -53
- ethyl: CCc1cccc(C(=O)CCc2ccccc2)c1 | CCc1cccc(C(O)CCc2ccccc2)c1 | -52
- hydroxymethyl: O=C(CCc1ccccc1)c1cccc(CO)c1 | OCc1cccc(C(O)CCc2ccccc2)c1 | -45